Computed bond lengths and angles (gas phase, atoms numbered as in the SMILES, hydrogens last)

O=CN(CCF)Cc1ccncc1:

bond,length (Å)
O1=C2,1.216
C2-N3,1.355
N3-C4,1.451
C4-C5,1.508
C5-F6,1.393
N3-C7,1.448
C7-C8,1.509
C8:C9,1.392
C9:C10,1.388
C10:N11,1.337
N11:C12,1.333
C12:C13,1.392
C13:C8,1.388
C2-H14,1.100
C4-H15,1.090
C4-H16,1.090
C5-H17,1.088
C5-H18,1.089
C7-H19,1.090
C7-H20,1.091
C9-H21,1.082
C10-H22,1.082
C12-H23,1.082
C13-H24,1.082

angle,value (degrees)
O1-C2-N3,124.4
C2-N3-C4,118.6
C2-N3-C7,121.9
C4-N3-C7,119.5
N3-C4-C5,112.1
C4-C5-F6,109.4
N3-C7-C8,112.5
C7-C8-C9,121.0
C7-C8-C13,121.4
C9-C8-C13,117.6
C8-C9-C10,119.0
C9-C10-N11,123.8
C10-N11-C12,116.7
N11-C12-C13,123.8

O=CN(CF)CC(F)F:

bond,length (Å)
O1=C2,1.206
C2-N3,1.373
N3-C4,1.415
C4-F5,1.391
N3-C6,1.447
C6-C7,1.510
C7-F8,1.364
C7-F9,1.350
C2-H10,1.099
C4-H11,1.085
C4-H12,1.087
C6-H13,1.089
C6-H14,1.088
C7-H15,1.089

angle,value (degrees)
O1-C2-N3,124.6
C2-N3-C4,119.8
C2-N3-C6,118.8
C4-N3-C6,119.9
N3-C4-F5,110.8
N3-C6-C7,112.3
C6-C7-F8,110.2
C6-C7-F9,110.6
F8-C7-F9,106.9

O=CN(CF)C[C@H]1CO1:

bond,length (Å)
O1=C2,1.210
C2-N3,1.366
N3-C4,1.415
C4-F5,1.391
N3-C6,1.455
C6-C7,1.498
C7-C8,1.459
C8-O9,1.432
O9-C7,1.433
C2-H10,1.099
C4-H11,1.087
C4-H12,1.086
C6-H13,1.090
C6-H14,1.088
C7-H15,1.084
C8-H16,1.083
C8-H17,1.081

angle,value (degrees)
O1-C2-N3,124.4
C2-N3-C4,120.9
C2-N3-C6,119.6
C4-N3-C6,119.3
N3-C4-F5,110.8
N3-C6-C7,111.4
C6-C7-C8,120.9
C6-C7-O9,115.3
C8-C7-O9,59.3
C7-C8-O9,59.4
C8-O9-C7,61.2